Computed electron affinities of radicals (gas phase, 298.15 K, ±0.5 kcal/mol):

{"radical": "[O]CCC=CC=N[SiH3]", "anion": "[O-]CCC=CC=N[SiH3]", "electron_affinity_kcal_per_mol": 54.8}
{"radical": "[O]CN=CC=CB(O)O", "anion": "[O-]CN=CC=CB(O)O", "electron_affinity_kcal_per_mol": 60.8}
{"radical": "[CH2]C(=O)OC=CC=O", "anion": "[CH2-]C(=O)OC=CC=O", "electron_affinity_kcal_per_mol": 64.2}
{"radical": "[S]C=CC=NCCl", "anion": "[S-]C=CC=NCCl", "electron_affinity_kcal_per_mol": 69.2}
{"radical": "[O]B(O)C=CC=NCO", "anion": "[O-]B(O)C=CC=NCO", "electron_affinity_kcal_per_mol": 82.6}